Computed conformers (gas phase, atoms numbered as in the SMILES, hydrogens last, machine-learned potential, ±0.1 kcal/mol):

OCCc1cccnc1C1CCC1

conformer: shape | energy above the lowest (kcal/mol)
- 1: H14-O1-C2-C3 61°; O1-C2-C3-C4 -61°; C2-C3-C4-C5 100°; N8-C9-C10-C11 -62° | 0.00
- 2: H14-O1-C2-C3 -65°; O1-C2-C3-C4 61°; C2-C3-C4-C5 78°; N8-C9-C10-C11 -4° | 0.76
- 3: H14-O1-C2-C3 61°; O1-C2-C3-C4 -61°; C2-C3-C4-C5 101°; N8-C9-C10-C11 26° | 1.10
- 4: H14-O1-C2-C3 -64°; O1-C2-C3-C4 -176°; C2-C3-C4-C5 -80°; N8-C9-C10-C11 110° | 1.55
- 5: H14-O1-C2-C3 -172°; O1-C2-C3-C4 67°; C2-C3-C4-C5 -87°; N8-C9-C10-C11 1° | 2.06

C=C[C@H](OC/C=C/C(=O)O)c1ccccc1

- 1: C1-C2-C3-O4 -1°; C2-C3-O4-C5 164°; C3-O4-C5-C6 -83°; O4-C5-C6-C7 -5°; C6-C7-C8-O9 0° | 0.00
- 2: C1-C2-C3-O4 -122°; C2-C3-O4-C5 68°; C3-O4-C5-C6 178°; O4-C5-C6-C7 -1°; C6-C7-C8-O9 0° | 0.27
- 3: C1-C2-C3-O4 8°; C2-C3-O4-C5 84°; C3-O4-C5-C6 83°; O4-C5-C6-C7 5°; C6-C7-C8-O9 0° | 0.84
- 4: C1-C2-C3-O4 2°; C2-C3-O4-C5 172°; C3-O4-C5-C6 -174°; O4-C5-C6-C7 -132°; C6-C7-C8-O9 179° | 1.18
- 5: C1-C2-C3-O4 133°; C2-C3-O4-C5 168°; C3-O4-C5-C6 -176°; O4-C5-C6-C7 -133°; C6-C7-C8-O9 179° | 1.25

C=C[C@H](OC/C=C\C(=O)O)c1ccccc1

- 1: C1-C2-C3-O4 1°; C2-C3-O4-C5 170°; C3-O4-C5-C6 -178°; O4-C5-C6-C7 177°; C6-C7-C8-O9 0° | 0.00
- 2: C1-C2-C3-O4 -123°; C2-C3-O4-C5 170°; C3-O4-C5-C6 -179°; O4-C5-C6-C7 -180°; C6-C7-C8-O9 -1° | 0.42
- 3: C1-C2-C3-O4 1°; C2-C3-O4-C5 173°; C3-O4-C5-C6 -70°; O4-C5-C6-C7 154°; C6-C7-C8-O9 13° | 0.84
- 4: C1-C2-C3-O4 -124°; C2-C3-O4-C5 174°; C3-O4-C5-C6 91°; O4-C5-C6-C7 -139°; C6-C7-C8-O9 -5° | 1.36
- 5: C1-C2-C3-O4 1°; C2-C3-O4-C5 170°; C3-O4-C5-C6 179°; O4-C5-C6-C7 179°; C6-C7-C8-O9 178° | 1.51